# Calculated bond dissociation enthalpies (gas phase, 298.15 K, from a machine-learned potential, ±0.02 eV)

## Sc1ccnc(Br)c1

bond,radicals formed,bond dissociation enthalpy (eV)
C-S,sulfanyl radical ([SH]) + Brc1c[c]ccn1,3.816
C-Br,Sc1c[c]ncc1 + bromine atom ([Br]),3.356
S-H,[S]c1ccnc(Br)c1 + hydrogen atom ([H]),3.673
C-H,Sc1[c]cnc(Br)c1 + hydrogen atom ([H]),4.961
C-H,Sc1c[c]nc(Br)c1 + hydrogen atom ([H]),4.702
C-H,Sc1[c]c(Br)ncc1 + hydrogen atom ([H]),4.961

## Sc1ccncc1

bond,radicals formed,bond dissociation enthalpy (eV)
C-S,sulfanyl radical ([SH]) + [c]1ccncc1,3.800
S-H,[S]c1ccncc1 + hydrogen atom ([H]),3.640
C-H,Sc1[c]cncc1 + hydrogen atom ([H]),4.916
C-H,Sc1c[c]ncc1 + hydrogen atom ([H]),4.651